Computed conformers (isolated molecules, atoms numbered as in the SMILES, hydrogens last, ±0.004 eV)

COC(=O)[C@@](N)(O)C[S@@](C)=O

conformer: shape | relative energy (eV)
1: C1-O2-C3-O4 1°; O2-C3-C5-N6 -56°; C3-C5-N6-H15 58°; C3-C5-O7-H17 75°; C3-C5-C8-S9 -60°; hydrogen bond O7-H···O11 1.79 Å | 0.000
2: C1-O2-C3-O4 2°; O2-C3-C5-N6 94°; C3-C5-N6-H15 65°; C3-C5-O7-H17 -38°; C3-C5-C8-S9 -169°; hydrogen bond N6-H···O11 2.09 Å; hydrogen bond O7-H···O4 2.22 Å | 0.018
3: C1-O2-C3-O4 -10°; O2-C3-C5-N6 76°; C3-C5-N6-H15 174°; C3-C5-O7-H17 -15°; C3-C5-C8-S9 -56°; hydrogen bond O7-H···O4 2.02 Å | 0.038
4: C1-O2-C3-O4 -1°; O2-C3-C5-N6 -131°; C3-C5-N6-H15 -157°; C3-C5-O7-H17 -84°; C3-C5-C8-S9 -176°; hydrogen bond N6-H···O11 2.08 Å | 0.087
5: C1-O2-C3-O4 -11°; O2-C3-C5-N6 61°; C3-C5-N6-H15 178°; C3-C5-O7-H17 -28°; C3-C5-C8-S9 -44°; hydrogen bond O7-H···O4 2.17 Å | 0.090

COC(=O)[C@@](N)(O)Cc1ccccc1

1: C1-O2-C3-O4 -2°; O2-C3-C5-N6 66°; C3-C5-N6-H18 -174°; C3-C5-O7-H20 -6°; C3-C5-C8-C9 -52°; hydrogen bond O7-H···O4 2.00 Å | 0.000
2: C1-O2-C3-O4 2°; O2-C3-C5-N6 87°; C3-C5-N6-H18 -179°; C3-C5-O7-H20 -30°; C3-C5-C8-C9 176°; hydrogen bond O7-H···O4 2.12 Å | 0.011
3: C1-O2-C3-O4 -3°; O2-C3-C5-N6 61°; C3-C5-N6-H18 67°; C3-C5-O7-H20 2°; C3-C5-C8-C9 -50°; hydrogen bond O7-H···O4 2.01 Å | 0.024
4: C1-O2-C3-O4 -4°; O2-C3-C5-N6 22°; C3-C5-N6-H18 172°; C3-C5-O7-H20 36°; C3-C5-C8-C9 49°; hydrogen bond O7-H···O4 2.19 Å | 0.066

COC(=O)[C@@](N)(O)Cc1ccncc1

1: C1-O2-C3-O4 -1°; O2-C3-C5-N6 69°; C3-C5-N6-H18 -177°; C3-C5-O7-H20 -10°; C3-C5-C8-C9 -53°; hydrogen bond O7-H···O4 2.01 Å | 0.000
2: C1-O2-C3-O4 2°; O2-C3-C5-N6 90°; C3-C5-N6-H18 62°; C3-C5-O7-H20 -33°; C3-C5-C8-C9 178°; hydrogen bond O7-H···O4 2.15 Å | 0.012
3: C1-O2-C3-O4 -1°; O2-C3-C5-N6 69°; C3-C5-N6-H18 -72°; C3-C5-O7-H20 -22°; C3-C5-C8-C9 -51°; hydrogen bond O7-H···O4 2.12 Å | 0.041
4: C1-O2-C3-O4 -3°; O2-C3-C5-N6 20°; C3-C5-N6-H18 52°; C3-C5-O7-H20 36°; C3-C5-C8-C9 51°; hydrogen bond O7-H···O4 2.21 Å | 0.060

COC(=O)C[C@@](N)(O)CF

1: C1-O2-C3-O4 -1°; O2-C3-C5-C6 -116°; C3-C5-C6-N7 -70°; C5-C6-N7-H16 46°; C5-C6-O8-H18 72°; hydrogen bond N7-H···O4 2.18 Å | 0.000
2: C1-O2-C3-O4 -1°; O2-C3-C5-C6 -130°; C3-C5-C6-N7 -60°; C5-C6-N7-H16 -84°; C5-C6-O8-H18 -151°; hydrogen bond N7-H···O4 2.11 Å | 0.013
3: C1-O2-C3-O4 -2°; O2-C3-C5-C6 -114°; C3-C5-C6-N7 54°; C5-C6-N7-H16 67°; C5-C6-O8-H18 169° | 0.034
4: C1-O2-C3-O4 2°; O2-C3-C5-C6 69°; C3-C5-C6-N7 -79°; C5-C6-N7-H16 167°; C5-C6-O8-H18 67° | 0.048
5: C1-O2-C3-O4 1°; O2-C3-C5-C6 -159°; C3-C5-C6-N7 -173°; C5-C6-N7-H16 165°; C5-C6-O8-H18 48°; hydrogen bond O8-H···O4 1.97 Å | 0.060